Computed reaction thermochemistry (gas phase, 298.15 K, ±0.03 eV):

reaction	type	heat of reaction (eV)	Gibbs energy of reaction (eV)
O=[N+]([O-])c1ccc(C=Cc2ccccc2)cc1 + Br (hydrogen bromide) -> O=[N+]([O-])c1ccc(C(Br)Cc2ccccc2)cc1	addition of hydrogen bromide to the C=C bond	-0.523	-0.033
O=[N+]([O-])c1ccc(C=Cc2ccccc2)cc1 + O[N+](=O)[O-] (nitric acid) -> O=[N+]([O-])c1ccc(C=Cc2ccc([N+](=O)[O-])cc2)cc1 + O (water)	nitration of the aromatic ring with nitric acid	-1.301	-1.207
O=[N+]([O-])c1ccc(C=Cc2ccccc2)cc1 + C=CC=C (1,3-butadiene) -> O=[N+]([O-])c1ccc(C2CC=CCC2c2ccccc2)cc1	Diels-Alder reaction with 1,3-butadiene	-1.529	-0.862
O=[N+]([O-])c1ccc(C=Cc2ccccc2)cc1 + 3 [H][H] (hydrogen) -> Nc1ccc(C=Cc2ccccc2)cc1 + 2 O (water)	reduction of the nitro group with hydrogen	-4.731	-4.597
O=[N+]([O-])c1ccc(C=Cc2ccccc2)cc1 + Cl (hydrogen chloride) -> O=[N+]([O-])c1ccc(C(Cl)Cc2ccccc2)cc1	addition of hydrogen chloride to the C=C bond	-0.430	0.058
O=[N+]([O-])c1ccc(C=Cc2ccccc2)cc1 + O[N+](=O)[O-] (nitric acid) -> O=[N+]([O-])c1ccc(C=Cc2ccccc2)c([N+](=O)[O-])c1 + O (water)	nitration of the aromatic ring with nitric acid	-1.052	-0.972
O=[N+]([O-])c1ccc(C=Cc2ccccc2)cc1 + [H][H] (hydrogen) -> O=[N+]([O-])c1ccc(CCc2ccccc2)cc1	hydrogenation of the C=C bond	-1.076	-0.678
O=[N+]([O-])c1ccc(C=Cc2ccccc2)cc1 + C (methane) -> C=Cc1ccccc1 (styrene) + Cc1ccc([N+](=O)[O-])cc1	exchange of groups with methane	0.321	0.178
OB(O)c1cccc(C=CC2CC2)c1 + [H][H] (hydrogen) -> CCCC=Cc1cccc(B(O)O)c1	opening of the three-membered ring with hydrogen	-1.512	-1.185
OB(O)c1cccc(C=CC2CC2)c1 + [H][H] (hydrogen) -> CC(C)C=Cc1cccc(B(O)O)c1	opening of the three-membered ring with hydrogen	-1.578	-1.236
OB(O)c1cccc(C=CC2CC2)c1 + C (methane) -> C=Cc1cccc(B(O)O)c1 + CC1CC1 (methylcyclopropane)	exchange of groups with methane	0.291	0.199
OB(O)c1cccc(C=CC2CC2)c1 + O (water) -> OB(O)c1cccc(C(O)CC2CC2)c1	addition of water to the C=C bond	-0.298	0.215
OB(O)c1cccc(C=CC2CC2)c1 + ClCl (chlorine) -> OB(O)c1ccc(Cl)c(C=CC2CC2)c1 + Cl (hydrogen chloride)	chlorination of the aromatic ring	-1.212	-1.182
OB(O)c1cccc(C=CC2CC2)c1 + [H][H] (hydrogen) -> OB(O)c1cccc(CCC2CC2)c1	hydrogenation of the C=C bond	-1.091	-0.693
OB(O)c1cccc(C=CC2CC2)c1 + O (water) -> OB(O)c1cccc(CC(O)C2CC2)c1	addition of water to the C=C bond	-0.359	0.157
OB(O)c1cccc(C=CC2CC2)c1 + ClCl (chlorine) -> OB(O)c1cccc(C=CC2CC2Cl)c1 + Cl (hydrogen chloride)	chlorination of a saturated carbon	-1.254	-1.183
OCC=Cc1cccc(Br)c1 + Cl (hydrogen chloride) -> OCCC(Cl)c1cccc(Br)c1	addition of hydrogen chloride to the C=C bond	-0.570	-0.075
OCC=Cc1cccc(Br)c1 + [H][H] (hydrogen) -> OCCCc1cccc(Br)c1	hydrogenation of the C=C bond	-1.199	-0.796
OCC=Cc1cccc(Br)c1 + O[N+](=O)[O-] (nitric acid) -> O=[N+]([O-])c1c(Br)cccc1C=CCO + O (water)	nitration of the aromatic ring with nitric acid	-0.973	-0.913
OCC=Cc1cccc(Br)c1 + BrBr (bromine) -> OCC(Br)C(Br)c1cccc(Br)c1	addition of bromine to the C=C bond	-1.189	-0.639
OCC=Cc1cccc(Br)c1 + Br (hydrogen bromide) -> OCC(Br)Cc1cccc(Br)c1	addition of hydrogen bromide to the C=C bond	-0.765	-0.253
OCC=Cc1cccc(Br)c1 + O (water) -> OCC(O)Cc1cccc(Br)c1	addition of water to the C=C bond	-0.482	0.032
OCC=Cc1cccc(Br)c1 + C=CC=C (1,3-butadiene) -> OCC1CC=CCC1c1cccc(Br)c1	Diels-Alder reaction with 1,3-butadiene	-1.664	-0.987
OCC=Cc1cccc(Br)c1 + C (methane) -> C=CCO (allyl alcohol) + Cc1cccc(Br)c1	exchange of groups with methane	0.295	0.185
OCCC=Cc1cccc(C2CC2)c1 + [H][H] (hydrogen) -> CC(C)c1cccc(C=CCCO)c1	opening of the three-membered ring with hydrogen	-1.625	-1.276
OCCC=Cc1cccc(C2CC2)c1 + [H][H] (hydrogen) -> CCCc1cccc(C=CCCO)c1	opening of the three-membered ring with hydrogen	-1.585	-1.241
OCCC=Cc1cccc(C2CC2)c1 + ClCl (chlorine) -> OCCC=Cc1cc(C2CC2)ccc1Cl + Cl (hydrogen chloride)	chlorination of the aromatic ring	-1.252	-1.225
OCCC=Cc1cccc(C2CC2)c1 + O (water) -> OCCCC(O)c1cccc(C2CC2)c1	addition of water to the C=C bond	-0.307	0.235
OCCC=Cc1cccc(C2CC2)c1 + C (methane) -> CC=Cc1cccc(C2CC2)c1 + CCO (ethanol)	exchange of groups with methane	0.118	0.006
OCCC=Cc1cccc(C2CC2)c1 -> C=CC=Cc1cccc(C2CC2)c1 + O (water)	loss of water	0.173	-0.307
OCCC=Cc1cccc(C2CC2)c1 + C (methane) -> C=Cc1cccc(C2CC2)c1 + CCCO (1-propanol)	exchange of groups with methane	0.238	0.131
OCCC=Cc1cccc(C2CC2)c1 + O[N+](=O)[O-] (nitric acid) -> O=[N+]([O-])c1ccc(C=CCCO)cc1C1CC1 + O (water)	nitration of the aromatic ring with nitric acid	-1.215	-1.156
OCCC=Cc1cccc(S)c1 + O[N+](=O)[O-] (nitric acid) -> O=[N+]([O-])c1ccc(S)cc1C=CCCO + O (water)	nitration of the aromatic ring with nitric acid	-1.163	-1.062
OCCC=Cc1cccc(S)c1 + ClCl (chlorine) -> OCC(Cl)C=Cc1cccc(S)c1 + Cl (hydrogen chloride)	chlorination of a saturated carbon	-1.332	-1.301
OCCC=Cc1cccc(S)c1 + O (water) -> OCCC(O)Cc1cccc(S)c1	addition of water to the C=C bond	-0.454	0.062
OCCC=Cc1cccc(S)c1 + BrBr (bromine) -> OCCC(Br)C(Br)c1cccc(S)c1	addition of bromine to the C=C bond	-1.065	-0.538
OCCC=Cc1cccc(S)c1 + Br (hydrogen bromide) -> OCCC(Br)Cc1cccc(S)c1	addition of hydrogen bromide to the C=C bond	-0.656	-0.174
OCCC=Cc1cccc(S)c1 -> O=CCC=Cc1cccc(S)c1 + [H][H] (hydrogen)	loss of hydrogen from the alcohol	0.794	0.406
OCCC=Cc1cccc(S)c1 -> C=CC=Cc1cccc(S)c1 + O (water)	loss of water	0.210	-0.281
OCCC=Cc1cccc(S)c1 + ClCl (chlorine) -> OCCC=Cc1cc(S)cc(Cl)c1 + Cl (hydrogen chloride)	chlorination of the aromatic ring	-1.225	-1.216
OCCc1cccc(C=CB(O)O)c1 + [H][H] (hydrogen) -> OCCc1cccc(CCB(O)O)c1	hydrogenation of the C=C bond	-1.053	-0.664
OCCc1cccc(C=CB(O)O)c1 + ClCl (chlorine) -> OCC(Cl)c1cccc(C=CB(O)O)c1 + Cl (hydrogen chloride)	chlorination of a saturated carbon	-1.324	-1.348
OCCc1cccc(C=CB(O)O)c1 + O[N+](=O)[O-] (nitric acid) -> O=[N+]([O-])c1ccc(CCO)cc1C=CB(O)O + O (water)	nitration of the aromatic ring with nitric acid	-1.130	-1.134
OCCc1cccc(C=CB(O)O)c1 + O (water) -> OCCc1cccc(C(O)CB(O)O)c1	addition of water to the C=C bond	-0.357	0.125
OCCc1cccc(C=CB(O)O)c1 + O[N+](=O)[O-] (nitric acid) -> O=[N+]([O-])c1cc(C=CB(O)O)cc(CCO)c1 + O (water)	nitration of the aromatic ring with nitric acid	-1.334	-1.332
OCCc1cccc(C=CB(O)O)c1 -> O=CCc1cccc(C=CB(O)O)c1 + [H][H] (hydrogen)	loss of hydrogen from the alcohol	0.779	0.322
OCCc1cccc(C=CB(O)O)c1 -> C=Cc1cccc(C=CB(O)O)c1 + O (water)	loss of water	0.311	-0.245
OCCc1cccc(C=CB(O)O)c1 + Br (hydrogen bromide) -> OCCc1cccc(CC(Br)B(O)O)c1	addition of hydrogen bromide to the C=C bond	-0.651	-0.185
OCc1cccc(C=CCF)c1 + Cl (hydrogen chloride) -> OCc1cccc(C(Cl)CCF)c1	addition of hydrogen chloride to the C=C bond	-0.585	-0.098
OCc1cccc(C=CCF)c1 + Br (hydrogen bromide) -> OCc1cccc(CC(Br)CF)c1	addition of hydrogen bromide to the C=C bond	-0.691	-0.175
OCc1cccc(C=CCF)c1 + ClCl (chlorine) -> OCc1ccc(Cl)c(C=CCF)c1 + Cl (hydrogen chloride)	chlorination of the aromatic ring	-1.243	-1.215
OCc1cccc(C=CCF)c1 + [H][H] (hydrogen) -> OCc1cccc(CCCF)c1	hydrogenation of the C=C bond	-1.220	-0.817
OCc1cccc(C=CCF)c1 + ClCl (chlorine) -> OC(Cl)c1cccc(C=CCF)c1 + Cl (hydrogen chloride)	chlorination of a saturated carbon	-1.428	-1.378
OCc1cccc(C=CCF)c1 + O (water) -> OCc1cccc(C(O)CCF)c1	addition of water to the C=C bond	-0.396	0.119
OCc1cccc(C=CCF)c1 -> O=Cc1cccc(C=CCF)c1 + [H][H] (hydrogen)	loss of hydrogen from the alcohol	0.598	0.245
OCc1cccc(C=CCF)c1 + Br (hydrogen bromide) -> OCc1cccc(C(Br)CCF)c1	addition of hydrogen bromide to the C=C bond	-0.688	-0.193
Oc1cccc(C=CCCl)c1 + ClCl (chlorine) -> Oc1cccc(C=CCCl)c1Cl + Cl (hydrogen chloride)	chlorination of the aromatic ring	-1.303	-1.262
Oc1cccc(C=CCCl)c1 + O[N+](=O)[O-] (nitric acid) -> O=[N+]([O-])c1ccc(O)cc1C=CCCl + O (water)	nitration of the aromatic ring with nitric acid	-1.204	-1.124
Oc1cccc(C=CCCl)c1 + ClCl (chlorine) -> Oc1cc(C=CCCl)ccc1Cl + Cl (hydrogen chloride)	chlorination of the aromatic ring	-1.326	-1.289
Oc1cccc(C=CCCl)c1 + C=CC=C (1,3-butadiene) -> Oc1cccc(C2CC=CCC2CCl)c1	Diels-Alder reaction with 1,3-butadiene	-1.699	-1.016
Oc1cccc(C=CCCl)c1 + ClCl (chlorine) -> Oc1cccc(C=CC(Cl)Cl)c1 + Cl (hydrogen chloride)	chlorination of a saturated carbon	-1.162	-1.125
Oc1cccc(C=CCCl)c1 + Br (hydrogen bromide) -> Oc1cccc(CC(Br)CCl)c1	addition of hydrogen bromide to the C=C bond	-0.693	-0.177
Oc1cccc(C=CCCl)c1 + O[N+](=O)[O-] (nitric acid) -> O=[N+]([O-])c1ccc(C=CCCl)cc1O + O (water)	nitration of the aromatic ring with nitric acid	-1.468	-1.371
Oc1cccc(C=CCCl)c1 + C (methane) -> CC=Cc1cccc(O)c1 + CCl (chloromethane)	exchange of groups with methane	0.147	0.086
Oc1cccc(C=CCc2ccccc2)c1 + O (water) -> Oc1cccc(CC(O)Cc2ccccc2)c1	addition of water to the C=C bond	-0.439	0.067
Oc1cccc(C=CCc2ccccc2)c1 + O[N+](=O)[O-] (nitric acid) -> O=[N+]([O-])c1ccc(C=CCc2ccccc2)cc1O + O (water)	nitration of the aromatic ring with nitric acid	-1.501	-1.402
Oc1cccc(C=CCc2ccccc2)c1 + C=CC=C (1,3-butadiene) -> Oc1cccc(C2CC=CCC2Cc2ccccc2)c1	Diels-Alder reaction with 1,3-butadiene	-1.654	-0.992
Oc1cccc(C=CCc2ccccc2)c1 + BrBr (bromine) -> Oc1cccc(C(Br)C(Br)Cc2ccccc2)c1	addition of bromine to the C=C bond	-1.159	-0.621
Oc1cccc(C=CCc2ccccc2)c1 + O[N+](=O)[O-] (nitric acid) -> O=[N+]([O-])c1cc(O)cc(C=CCc2ccccc2)c1 + O (water)	nitration of the aromatic ring with nitric acid	-1.329	-1.253
Oc1cccc(C=CCc2ccccc2)c1 + Br (hydrogen bromide) -> Oc1cccc(CC(Br)Cc2ccccc2)c1	addition of hydrogen bromide to the C=C bond	-0.688	-0.197
Oc1cccc(C=CCc2ccccc2)c1 + ClCl (chlorine) -> Oc1cccc(C=CCc2ccccc2)c1Cl + Cl (hydrogen chloride)	chlorination of the aromatic ring	-1.321	-1.273
Oc1cccc(C=CCc2ccccc2)c1 + C (methane) -> C=Cc1cccc(O)c1 + CCc1ccccc1 (ethylbenzene)	exchange of groups with methane	0.230	0.101
SC=Cc1cccc(-c2cccs2)c1 + O (water) -> OC(CS)c1cccc(-c2cccs2)c1	addition of water to the C=C bond	-0.377	0.143
SC=Cc1cccc(-c2cccs2)c1 + O[N+](=O)[O-] (nitric acid) -> O=[N+]([O-])c1ccc(-c2cccc(C=CS)c2)s1 + O (water)	nitration of the aromatic ring with nitric acid	-1.164	-1.095
SC=Cc1cccc(-c2cccs2)c1 + O[N+](=O)[O-] (nitric acid) -> O=[N+]([O-])c1cc(C=CS)cc(-c2cccs2)c1 + O (water)	nitration of the aromatic ring with nitric acid	-1.314	-1.247
SC=Cc1cccc(-c2cccs2)c1 + Cl (hydrogen chloride) -> SCC(Cl)c1cccc(-c2cccs2)c1	addition of hydrogen chloride to the C=C bond	-0.540	-0.046
SC=Cc1cccc(-c2cccs2)c1 + BrBr (bromine) -> SC(Br)C(Br)c1cccc(-c2cccs2)c1	addition of bromine to the C=C bond	-0.972	-0.422
SC=Cc1cccc(-c2cccs2)c1 + C=CC=C (1,3-butadiene) -> SC1CC=CCC1c1cccc(-c2cccs2)c1	Diels-Alder reaction with 1,3-butadiene	-1.646	-0.967
SC=Cc1cccc(-c2cccs2)c1 + ClCl (chlorine) -> SC=Cc1cc(Cl)cc(-c2cccs2)c1 + Cl (hydrogen chloride)	chlorination of the aromatic ring	-1.273	-1.248
SC=Cc1cccc(-c2cccs2)c1 + C (methane) -> C=CS + Cc1cccc(-c2cccs2)c1	exchange of groups with methane	0.298	0.193
Sc1cccc(C=CCCl)c1 + O (water) -> OCC=Cc1cccc(S)c1 + Cl (hydrogen chloride)	exchange of chlorine for hydroxyl	0.253	0.270
Sc1cccc(C=CCCl)c1 + Cl (hydrogen chloride) -> Sc1cccc(C(Cl)CCCl)c1	addition of hydrogen chloride to the C=C bond	-0.587	-0.084
Sc1cccc(C=CCCl)c1 + O (water) -> OC(CCCl)c1cccc(S)c1	addition of water to the C=C bond	-0.409	0.115
Sc1cccc(C=CCCl)c1 + O[N+](=O)[O-] (nitric acid) -> O=[N+]([O-])c1ccc(S)cc1C=CCCl + O (water)	nitration of the aromatic ring with nitric acid	-1.177	-1.094
Sc1cccc(C=CCCl)c1 + [H][H] (hydrogen) -> Sc1cccc(CCCCl)c1	hydrogenation of the C=C bond	-1.234	-0.823
Sc1cccc(C=CCCl)c1 + Cl (hydrogen chloride) -> Sc1cccc(CC(Cl)CCl)c1	addition of hydrogen chloride to the C=C bond	-0.607	-0.101
Sc1cccc(C=CCCl)c1 + O[N+](=O)[O-] (nitric acid) -> O=[N+]([O-])c1c(S)cccc1C=CCCl + O (water)	nitration of the aromatic ring with nitric acid	-1.084	-0.994
Sc1cccc(C=CCCl)c1 + ClCl (chlorine) -> Sc1cccc(C=CCCl)c1Cl + Cl (hydrogen chloride)	chlorination of the aromatic ring	-1.233	-1.195
Sc1cccc(C=Cc2ccc(Cl)cc2)c1 + O[N+](=O)[O-] (nitric acid) -> O=[N+]([O-])c1cc(C=Cc2cccc(S)c2)ccc1Cl + O (water)	nitration of the aromatic ring with nitric acid	-1.008	-0.939
Sc1cccc(C=Cc2ccc(Cl)cc2)c1 + Br (hydrogen bromide) -> Sc1cccc(CC(Br)c2ccc(Cl)cc2)c1	addition of hydrogen bromide to the C=C bond	-0.561	-0.056
Sc1cccc(C=Cc2ccc(Cl)cc2)c1 + Cl (hydrogen chloride) -> Sc1cccc(C(Cl)Cc2ccc(Cl)cc2)c1	addition of hydrogen chloride to the C=C bond	-0.457	0.041
Sc1cccc(C=Cc2ccc(Cl)cc2)c1 + O[N+](=O)[O-] (nitric acid) -> O=[N+]([O-])c1cc(S)cc(C=Cc2ccc(Cl)cc2)c1 + O (water)	nitration of the aromatic ring with nitric acid	-1.300	-1.223
Sc1cccc(C=Cc2ccc(Cl)cc2)c1 + [H][H] (hydrogen) -> Sc1cccc(CCc2ccc(Cl)cc2)c1	hydrogenation of the C=C bond	-1.093	-0.680
Sc1cccc(C=Cc2ccc(Cl)cc2)c1 + C (methane) -> C=Cc1cccc(S)c1 + Cc1ccc(Cl)cc1	exchange of groups with methane	0.331	0.189
Sc1cccc(C=Cc2ccc(Cl)cc2)c1 + BrBr (bromine) -> Sc1cccc(C(Br)C(Br)c2ccc(Cl)cc2)c1	addition of bromine to the C=C bond	-0.988	-0.430
Sc1cccc(C=Cc2ccc(Cl)cc2)c1 + Br (hydrogen bromide) -> Sc1cccc(C(Br)Cc2ccc(Cl)cc2)c1	addition of hydrogen bromide to the C=C bond	-0.548	-0.044